# Vibrations, calculated (isolated molecules, harmonic)

## O=S(=O)(N[C@@H]1CCCNC1)[C@@H]1CCC[C@@H](Br)C1, C11H21BrN2O2S

Vibrational wavenumbers, cm⁻¹: 20, 30, 37, 78, 105, 118, 148, 182, 212, 235, 240, 249, 258, 304, 320, 364, 400, 410, 429, 444, 471, 493, 499, 513, 550, 640, 645, 673, 697, 750, 785, 836, 845, 875, 880, 888, 897, 909, 912, 926, 930, 996, 1006, 1033, 1057, 1059, 1081, 1085, 1102, 1115, 1130, 1148, 1163, 1168, 1178, 1185, 1193, 1218, 1230, 1264, 1279, 1295, 1314, 1315, 1324, 1337, 1337, 1345, 1354, 1373, 1378, 1381, 1384, 1392, 1393, 1404, 1423, 1449, 1482, 1484, 1485, 1489, 1496, 1498, 1504, 1507, 1516, 2943, 2958, 3030, 3032, 3032, 3039, 3046, 3051, 3052, 3087, 3091, 3093, 3097, 3097, 3102, 3107, 3109, 3110, 3146, 3503, 3555
Zero-point energy: 866 kJ/mol
Entropy at 298.15 K (vibrations below 60 cm^-1 counted as 60): 548.5 J/(mol K)
Rotational constants (GHz): 0.547, 0.176, 0.146

## O=S(=O)(N[C@@H]1CCCN[C@@H]2CCOC[C@@H]21)[C@H]1CNCCC[C@H]1F, C15H28FN3O3S

Vibrational wavenumbers, cm⁻¹: 21, 27, 39, 60, 77, 84, 103, 137, 143, 156, 164, 186, 210, 213, 249, 251, 268, 283, 297, 313, 338, 344, 362, 372, 407, 437, 442, 464, 469, 497, 518, 565, 581, 584, 617, 630, 642, 698, 708, 738, 764, 765, 807, 817, 837, 864, 872, 886, 894, 909, 919, 923, 962, 967, 981, 988, 1001, 1012, 1033, 1049, 1054, 1063, 1085, 1090, 1104, 1109, 1128, 1135, 1152, 1156, 1165, 1184, 1189, 1191, 1205, 1215, 1235, 1243, 1252, 1254, 1267, 1268, 1282, 1302, 1307, 1309, 1313, 1328, 1330, 1343, 1344, 1362, 1367, 1377, 1378, 1380, 1392, 1395, 1396, 1404, 1410, 1411, 1413, 1416, 1424, 1440, 1453, 1483, 1484, 1487, 1494, 1498, 1498, 1505, 1505, 1515, 1517, 1518, 1528, 2953, 2971, 3002, 3012, 3016, 3029, 3031, 3042, 3044, 3047, 3053, 3055, 3057, 3057, 3060, 3078, 3078, 3079, 3080, 3087, 3094, 3094, 3100, 3104, 3110, 3515, 3547, 3552
Zero-point energy: 1178 kJ/mol
Entropy at 298.15 K (vibrations below 60 cm^-1 counted as 60): 635.1 J/(mol K)
Rotational constants (GHz): 0.480, 0.143, 0.126

## O=S(=O)(N[C@@H]1CCCNCN1)c1ccccc1, C11H17N3O2S

Vibrational wavenumbers, cm⁻¹: 23, 29, 36, 69, 115, 146, 185, 196, 242, 268, 304, 317, 326, 354, 369, 406, 408, 461, 480, 517, 523, 556, 578, 609, 622, 635, 701, 726, 758, 766, 772, 825, 862, 865, 887, 939, 949, 961, 984, 997, 1014, 1016, 1021, 1046, 1060, 1078, 1098, 1098, 1121, 1148, 1176, 1185, 1196, 1197, 1201, 1233, 1264, 1301, 1320, 1326, 1345, 1348, 1362, 1375, 1385, 1394, 1407, 1416, 1453, 1480, 1481, 1483, 1490, 1506, 1514, 1517, 1520, 1633, 1638, 2992, 3008, 3019, 3030, 3043, 3076, 3086, 3097, 3100, 3187, 3197, 3205, 3213, 3216, 3521, 3531, 3545
Zero-point energy: 752 kJ/mol
Entropy at 298.15 K (vibrations below 60 cm^-1 counted as 60): 518.8 J/(mol K)
Rotational constants (GHz): 0.863, 0.235, 0.221

## O=S(=O)(N[C@@H]1CCCNCNC1)[C@@H]1C[C@@H](F)NCO1, C10H21FN4O3S

Vibrational wavenumbers, cm⁻¹: 23, 38, 41, 50, 84, 94, 112, 142, 165, 182, 217, 242, 265, 289, 312, 331, 342, 374, 395, 403, 410, 436, 449, 488, 499, 540, 552, 583, 601, 613, 652, 669, 694, 726, 746, 784, 822, 829, 856, 876, 895, 917, 925, 951, 976, 1000, 1004, 1024, 1034, 1058, 1063, 1078, 1105, 1126, 1160, 1163, 1164, 1178, 1191, 1206, 1209, 1232, 1243, 1276, 1285, 1288, 1312, 1319, 1333, 1355, 1361, 1371, 1374, 1386, 1390, 1391, 1397, 1403, 1407, 1419, 1432, 1436, 1452, 1478, 1480, 1484, 1487, 1489, 1499, 1504, 1504, 1528, 1541, 2988, 2989, 3017, 3021, 3028, 3065, 3070, 3071, 3073, 3074, 3079, 3084, 3094, 3096, 3102, 3150, 3153, 3517, 3547, 3562, 3580
Zero-point energy: 901 kJ/mol
Entropy at 298.15 K (vibrations below 60 cm^-1 counted as 60): 575.8 J/(mol K)
Rotational constants (GHz): 0.707, 0.190, 0.177

## O=S(=O)(N[C@@H]1CCCNCNC1)[C@H]1C[C@@H](F)NCO1, C10H21FN4O3S

Vibrational wavenumbers, cm⁻¹: 20, 30, 37, 62, 73, 93, 129, 153, 171, 200, 227, 258, 268, 280, 306, 322, 325, 344, 363, 405, 427, 434, 450, 485, 490, 524, 546, 548, 570, 596, 617, 645, 663, 723, 771, 817, 835, 864, 873, 878, 897, 911, 932, 988, 1001, 1014, 1021, 1052, 1062, 1081, 1092, 1098, 1109, 1131, 1146, 1161, 1169, 1177, 1180, 1194, 1206, 1240, 1248, 1258, 1261, 1280, 1302, 1316, 1319, 1343, 1354, 1355, 1357, 1379, 1382, 1389, 1395, 1399, 1404, 1405, 1417, 1430, 1452, 1476, 1481, 1488, 1490, 1498, 1502, 1504, 1512, 1519, 1524, 2981, 2998, 3007, 3031, 3034, 3045, 3047, 3049, 3062, 3065, 3072, 3083, 3086, 3094, 3107, 3136, 3158, 3508, 3562, 3569, 3586
Zero-point energy: 900 kJ/mol
Entropy at 298.15 K (vibrations below 60 cm^-1 counted as 60): 576.7 J/(mol K)
Rotational constants (GHz): 0.600, 0.187, 0.168

## O=S(=O)(N[C@@H]1CCCO1)[C@H]1CCN1, C7H14N2O3S

Vibrational wavenumbers, cm⁻¹: 37, 53, 69, 76, 138, 155, 161, 209, 242, 292, 328, 351, 410, 470, 540, 572, 614, 682, 694, 711, 760, 783, 835, 888, 909, 924, 930, 947, 957, 966, 980, 1010, 1022, 1059, 1084, 1102, 1129, 1143, 1167, 1180, 1221, 1223, 1248, 1248, 1266, 1274, 1294, 1307, 1328, 1336, 1338, 1369, 1382, 1388, 1407, 1428, 1488, 1495, 1512, 1525, 1537, 3052, 3067, 3075, 3086, 3100, 3105, 3114, 3117, 3122, 3127, 3142, 3166, 3526, 3567
Zero-point energy: 595 kJ/mol
Entropy at 298.15 K (vibrations below 60 cm^-1 counted as 60): 471.9 J/(mol K)
Rotational constants (GHz): 1.305, 0.527, 0.455